**Tautomeric equilibria (computed, isolated molecules, 298.15 K, from a machine-learned potential, ±0.4 kcal/mol)**

tautomer A	tautomer B	ΔH (A to B) (kcal/mol)	ΔG (A to B) (kcal/mol)
COC=CC=C(O)OC	COC=CCC(=O)OC	-20.8	-21.5
COC=CCC(=N)O	COC=CCC(N)=O	-11.0	-11.5
COC=CC=C(N)O	COC=CCC(N)=O	-17.8	-18.1
C=C(O)OCC=COC	COC=CCOC(C)=O	-28.1	-27.9
COC=CC=[N+]([O-])O	COC=CC[N+](=O)[O-]	-6.5	-6.6